**Weakest bonds of unstable molecules (calculated, isolated molecules, 298.15 K, ±0.5 kcal/mol)**

molecule: weakest bond | bond dissociation enthalpy (kcal/mol)
- N#Cc1ccc(CO[N+](=O)[O-])cc1: N-O | 40.6
- CC(C)(C)C1CCN([N+](=O)[O-])C1: N-N | 47.6
- CSC=CCOO: O-O | 45.4